# Reaction energies, calculated (gas phase, 298.15 K, ±2 to 5 kJ/mol)

reaction	type	reaction enthalpy (kJ/mol)
CCCNc1cccc(S(C)(=O)=O)c1 + chlorine, ClCl ⇌ CC(Cl)CNc1cccc(S(C)(=O)=O)c1 + hydrogen chloride, Cl	chlorination of a saturated carbon	-134
CCCNc1cccc(S(C)(=O)=O)c1 + nitric acid, O[N+](=O)[O-] ⇌ CCCNc1cc([N+](=O)[O-])cc(S(C)(=O)=O)c1 + water, O	nitration of the aromatic ring with nitric acid	-122
CCCNc1cccc(S(C)(=O)=O)c1 + nitric acid, O[N+](=O)[O-] ⇌ CCCNc1cc(S(C)(=O)=O)ccc1[N+](=O)[O-] + water, O	nitration of the aromatic ring with nitric acid	-130
CCCNc1cccc(S(C)(=O)=O)c1 + chlorine, ClCl ⇌ CCCNc1cccc(S(C)(=O)=O)c1Cl + hydrogen chloride, Cl	chlorination of the aromatic ring	-110
NC1CC1C(F)(F)F + hydrogen, [H][H] ⇌ CC(CN)C(F)(F)F	opening of the three-membered ring with hydrogen	-146
NC1CC1C(F)(F)F + chlorine, ClCl ⇌ NC1C(Cl)C1C(F)(F)F + hydrogen chloride, Cl	chlorination of a saturated carbon	-103
NC1CC1C(F)(F)F + hydrogen, [H][H] ⇌ NCCCC(F)(F)F	opening of the three-membered ring with hydrogen	-145
NC1CC1C(F)(F)F + methane, C ⇌ CC1CC1N + fluoroform, FC(F)F	exchange of groups with methane	41
COc1c[nH]c2cc(C(C)(C)C)ccc12 + chlorine, ClCl ⇌ COc1c[nH]c2c(Cl)c(C(C)(C)C)ccc12 + hydrogen chloride, Cl	chlorination of the aromatic ring	-114
COc1c[nH]c2cc(C(C)(C)C)ccc12 + chlorine, ClCl ⇌ CC(C)(C)c1ccc2c(OCCl)c[nH]c2c1 + hydrogen chloride, Cl	chlorination of a saturated carbon	-129
COc1c[nH]c2cc(C(C)(C)C)ccc12 + nitric acid, O[N+](=O)[O-] ⇌ COc1c[nH]c2c([N+](=O)[O-])c(C(C)(C)C)ccc12 + water, O	nitration of the aromatic ring with nitric acid	-104
COc1c[nH]c2cc(C(C)(C)C)ccc12 + nitric acid, O[N+](=O)[O-] ⇌ COc1c[nH]c2cc(C(C)(C)C)cc([N+](=O)[O-])c12 + water, O	nitration of the aromatic ring with nitric acid	-115
N#Cc1nc(-c2ccccc2)cs1 + water, O ⇌ NC(=O)c1nc(-c2ccccc2)cs1	addition of water to the C≡N bond	-107
N#Cc1nc(-c2ccccc2)cs1 + nitric acid, O[N+](=O)[O-] ⇌ N#Cc1nc(-c2ccccc2)c([N+](=O)[O-])s1 + water, O	nitration of the aromatic ring with nitric acid	-76
N#Cc1nc(-c2ccccc2)cs1 + chlorine, ClCl ⇌ N#Cc1nc(-c2ccccc2)c(Cl)s1 + hydrogen chloride, Cl	chlorination of the aromatic ring	-95
N#Cc1nc(-c2ccccc2)cs1 + chlorine, ClCl ⇌ N#Cc1nc(-c2cccc(Cl)c2)cs1 + hydrogen chloride, Cl	chlorination of the aromatic ring	-122
OB(O)C1COCN1 + chlorine, ClCl ⇌ OB(O)C1COC(Cl)N1 + hydrogen chloride, Cl	chlorination of a saturated carbon	-124
OB(O)C1COCN1 + chlorine, ClCl ⇌ OB(O)C1NCOC1Cl + hydrogen chloride, Cl	chlorination of a saturated carbon	-133
FC(F)(F)OC=CC1CC1 + hydrogen, [H][H] ⇌ CCCC=COC(F)(F)F	opening of the three-membered ring with hydrogen	-154
FC(F)(F)OC=CC1CC1 + hydrogen chloride, Cl ⇌ FC(F)(F)OCC(Cl)C1CC1	addition of hydrogen chloride to the C=C bond	-65
FC(F)(F)OC=CC1CC1 + 1,3-butadiene, C=CC=C ⇌ FC(F)(F)OC1CC=CCC1C1CC1	Diels-Alder reaction with 1,3-butadiene	-181
FC(F)(F)OC=CC1CC1 + bromine, BrBr ⇌ FC(F)(F)OC(Br)C(Br)C1CC1	addition of bromine to the C=C bond	-112
COC(=O)c1cc(Br)ccn1 + chlorine, ClCl ⇌ O=C(OCCl)c1cc(Br)ccn1 + hydrogen chloride, Cl	chlorination of a saturated carbon	-116
COC(=O)c1cc(Br)ccn1 + water, O ⇌ methanol, CO + O=C(O)c1cc(Br)ccn1	hydrolysis of the C(=O)-O bond	8
COC(=O)c1cc(Br)ccn1 + nitric acid, O[N+](=O)[O-] ⇌ COC(=O)c1cc(Br)cc([N+](=O)[O-])n1 + water, O	nitration of the aromatic ring with nitric acid	-111
COC(=O)c1cc(Br)ccn1 + hydrogen chloride, Cl ⇌ COC(=O)c1cc(Cl)ccn1 + hydrogen bromide, Br	exchange of bromine for chlorine	4
COc1cccc(C#N)c1 + nitric acid, O[N+](=O)[O-] ⇌ COc1cc(C#N)ccc1[N+](=O)[O-] + water, O	nitration of the aromatic ring with nitric acid	-95
COc1cccc(C#N)c1 + water, O ⇌ COc1cccc(C(N)=O)c1	addition of water to the C≡N bond	-75
COc1cccc(C#N)c1 + methane, C ⇌ hydrogen cyanide, C#N + COc1cccc(C)c1	exchange of groups with methane	38
COc1cccc(C#N)c1 + chlorine, ClCl ⇌ COc1cc(Cl)cc(C#N)c1 + hydrogen chloride, Cl	chlorination of the aromatic ring	-118
CS(=O)(=O)C(O)C(=O)CO + chlorine, ClCl ⇌ CS(=O)(=O)C(O)(Cl)C(=O)CO + hydrogen chloride, Cl	chlorination of a saturated carbon	-106
CS(=O)(=O)C(O)C(=O)CO + methane, C ⇌ CC(=O)C(O)S(C)(=O)=O + methanol, CO	exchange of groups with methane	25
CS(=O)(=O)C(O)C(=O)CO + methylamine, CN ⇌ CN=C(CO)C(O)S(C)(=O)=O + water, O	imine formation with methylamine	-18
CS(=O)(=O)C(O)C(=O)CO + hydroxylamine, NO ⇌ CS(=O)(=O)C(O)C(CO)=NO + water, O	oxime formation	-41
C=Cc1noc(NC(=O)ON(c2n[nH]nc2SC)C(C)(C)C)n1 + chlorine, ClCl ⇌ C=Cc1noc(NC(=O)ON(c2n[nH]nc2SCCl)C(C)(C)C)n1 + hydrogen chloride, Cl	chlorination of a saturated carbon	-110
C=Cc1noc(NC(=O)ON(c2n[nH]nc2SC)C(C)(C)C)n1 + bromine, BrBr ⇌ CSc1n[nH]nc1N(OC(=O)Nc1nc(C(Br)CBr)no1)C(C)(C)C	addition of bromine to the C=C bond	-100
C=Cc1noc(NC(=O)ON(c2n[nH]nc2SC)C(C)(C)C)n1 + water, O ⇌ CSc1n[nH]nc1N(OC(=O)Nc1nc(CCO)no1)C(C)(C)C	addition of water to the C=C bond	-23
C=Cc1noc(NC(=O)ON(c2n[nH]nc2SC)C(C)(C)C)n1 + water, O ⇌ C=Cc1noc(N)n1 + CSc1n[nH]nc1N(OC(=O)O)C(C)(C)C	hydrolysis of the C(=O)-N bond	-12
NC(=O)CC1CC1 + water, O ⇌ ammonia, N + carboxymethylcyclopropane, O=C(O)CC1CC1	hydrolysis of the C(=O)-N bond	1
NC(=O)CC1CC1 + hydrogen, [H][H] ⇌ CCCCC(N)=O	opening of the three-membered ring with hydrogen	-155
NC(=O)CC1CC1 + methane, C ⇌ acetamide, CC(N)=O + methylcyclopropane, CC1CC1	exchange of groups with methane	9
NC(=O)CC1CC1 + methane, C ⇌ ethylcyclopropane, CCC1CC1 + formamide, NC=O	exchange of groups with methane	33
CC(=O)NC1CCC(C(C)C)C(NC(C)=O)C1 + chlorine, ClCl ⇌ CC(=O)NC1CCC(C(C)C)C(Cl)(NC(C)=O)C1 + hydrogen chloride, Cl	chlorination of a saturated carbon	-118
CC(=O)NC1CCC(C(C)C)C(NC(C)=O)C1 + water, O ⇌ CC(=O)NC1CC(N)CCC1C(C)C + acetic acid, CC(=O)O	hydrolysis of the C(=O)-N bond	24
CC(=O)NC1CCC(C(C)C)C(NC(C)=O)C1 + water, O ⇌ CC(=O)NC1CCC(C(C)C)C(N)C1 + acetic acid, CC(=O)O	hydrolysis of the C(=O)-N bond	25
CC(=O)NC1CCC(C(C)C)C(NC(C)=O)C1 + chlorine, ClCl ⇌ CC(=O)NC1CCC(C(C)C)C(NC(=O)CCl)C1 + hydrogen chloride, Cl	chlorination of a saturated carbon	-114